## Conformers (calculated, isolated molecules, atoms numbered as in the SMILES, hydrogens last, machine-learned potential, ±0.004 eV)

### O=[N+]([O-])c1ccc(-c2cccc(/C=C/O)c2)cc1

conformer: shape, relative energy (eV)
1: O1-N2-C4-C5 -180°; C6-C7-C8-C9 38°; C11-C12-C13-C14 19°; C13-C14-O15-H26 2°, 0.000
2: O1-N2-C4-C5 0°; C6-C7-C8-C9 -40°; C11-C12-C13-C14 169°; C13-C14-O15-H26 0°, 0.001
3: O1-N2-C4-C5 180°; C6-C7-C8-C9 40°; C11-C12-C13-C14 -157°; C13-C14-O15-H26 -176°, 0.040
4: O1-N2-C4-C5 180°; C6-C7-C8-C9 -142°; C11-C12-C13-C14 -20°; C13-C14-O15-H26 176°, 0.041

### O=[N+]([O-])c1ccc(-c2cccc(/C=C/[SiH3])c2)cc1

1: O1-N2-C4-C5 1°; C6-C7-C8-C9 141°; C11-C12-C13-C14 175°, 0.000
2: O1-N2-C4-C5 180°; C6-C7-C8-C9 39°; C11-C12-C13-C14 174°, 0.001
3: O1-N2-C4-C5 -1°; C6-C7-C8-C9 39°; C11-C12-C13-C14 -14°, 0.004